Calculated bond dissociation enthalpies (isolated molecules, 298.15 K, some bonds left out, ±2 kJ/mol)

CSC(N)C(=O)NCC(=O)O

bond,radicals formed,bond dissociation enthalpy (kJ/mol)
C-S,methyl radical ([CH3]) + NC([S])C(=O)NCC(=O)O,313.0
C-S,C[S] + N[CH]C(=O)NCC(=O)O,249.5
C-N,CS[CH]C(=O)NCC(=O)O + amino radical ([NH2]),314.8
C-C,CS[CH]N + O=[C]NCC(=O)O,329.5
C-N,CSC(N)[C]=O + [NH]CC(=O)O,409.5
C-N,CSC(N)C([NH])=O + [CH2]C(=O)O,380.7
C-C,[CH2]NC(=O)C(N)SC + O=[C]O,354.9
C-O,CSC(N)C(=O)NC[C]=O + hydroxyl radical ([OH]),452.1
C-H,[CH2]SC(N)C(=O)NCC(=O)O + hydrogen atom ([H]),399.9
C-H,CS[C](N)C(=O)NCC(=O)O + hydrogen atom ([H]),324.2
N-H,CSC([NH])C(=O)NCC(=O)O + hydrogen atom ([H]),420.7
N-H,CSC(N)C(=O)[N]CC(=O)O + hydrogen atom ([H]),460.3
C-H,CSC(N)C(=O)N[CH]C(=O)O + hydrogen atom ([H]),358.6
O-H,CSC(N)C(=O)NCC([O])=O + hydrogen atom ([H]),464.8

COc1ccc(CN)cc1

bond,radicals formed,bond dissociation enthalpy (kJ/mol)
C-O,methyl radical ([CH3]) + NCc1ccc([O])cc1,266.3
C-O,methoxy radical (C[O]) + NCc1cc[c]cc1,425.3
C-C,COc1cc[c]cc1 + [CH2]N,401.2
C-N,[CH2]c1ccc(OC)cc1 + amino radical ([NH2]),304.2
C-H,[CH2]Oc1ccc(CN)cc1 + hydrogen atom ([H]),407.7
C-H,COc1[c]cc(CN)cc1 + hydrogen atom ([H]),469.6
C-H,COc1c[c]c(CN)cc1 + hydrogen atom ([H]),469.6
C-H,COc1ccc([CH]N)cc1 + hydrogen atom ([H]),339.4
N-H,COc1ccc(C[NH])cc1 + hydrogen atom ([H]),419.7

C=C(C)CC(O)[Si](C)(C)C

bond,radicals formed,bond dissociation enthalpy (kJ/mol)
C-C,C=[C]CC(O)[Si](C)(C)C + methyl radical ([CH3]),416.1
C-C,C=[C]C + [CH2]C(O)[Si](C)(C)C,406.9
C-C,[CH2]C(=C)C + C[Si](C)(C)[CH]O,289.5
C-O,C=C(C)C[CH][Si](C)(C)C + hydroxyl radical ([OH]),377.9
C-Si,C=C(C)C[CH]O + C[Si](C)C,342.8
C-Si,C=C(C)CC(O)[Si](C)C + methyl radical ([CH3]),390.7
C-H,[CH]=C(C)CC(O)[Si](C)(C)C + hydrogen atom ([H]),469.0
C-H,[CH2]C(=C)CC(O)[Si](C)(C)C + hydrogen atom ([H]),371.5
C-H,C=C(C)[CH]C(O)[Si](C)(C)C + hydrogen atom ([H]),362.1
C-H,C=C(C)C[C](O)[Si](C)(C)C + hydrogen atom ([H]),368.5
O-H,C=C(C)CC([O])[Si](C)(C)C + hydrogen atom ([H]),398.4
C-H,[CH2][Si](C)(C)C(O)CC(=C)C + hydrogen atom ([H]),423.8

Brc1cccc(C=CC2CO2)c1

bond,radicals formed,bond dissociation enthalpy (kJ/mol)
C-Br,bromine atom ([Br]) + [c]1cccc(C=CC2CO2)c1,343.2
C-C,Brc1c[c]ccc1 + [CH]=CC1CO1,493.5
C-C,[CH]=Cc1cccc(Br)c1 + [CH]1CO1,453.1
C-H,Brc1[c]ccc(C=CC2CO2)c1 + hydrogen atom ([H]),478.8
C-H,Brc1c[c]cc(C=CC2CO2)c1 + hydrogen atom ([H]),472.3
C-H,Brc1cc[c]c(C=CC2CO2)c1 + hydrogen atom ([H]),475.4
C-H,Brc1cccc([C]=CC2CO2)c1 + hydrogen atom ([H]),438.5
C-H,Brc1cccc(C=[C]C2CO2)c1 + hydrogen atom ([H]),459.0
C-H,Brc1cccc(C=C[C]2CO2)c1 + hydrogen atom ([H]),369.9
C-H,Brc1cccc(C=CC2[CH]O2)c1 + hydrogen atom ([H]),433.7
C-H,Brc1[c]c(C=CC2CO2)ccc1 + hydrogen atom ([H]),474.6

CC(C)(C)c1cc(-c2ccccc2)no1

bond,radicals formed,bond dissociation enthalpy (kJ/mol)
C-C,methyl radical ([CH3]) + C[C](C)c1cc(-c2ccccc2)no1,314.6
C-C,tert-butyl radical (C[C](C)C) + [c]1cc(-c2ccccc2)no1,457.8
C-C,CC(C)(C)c1c[c]no1 + phenyl radical ([c]1ccccc1),514.8
C-H,[CH2]C(C)(C)c1cc(-c2ccccc2)no1 + hydrogen atom ([H]),430.9
C-H,CC(C)(C)c1[c]c(-c2ccccc2)no1 + hydrogen atom ([H]),503.4
C-H,CC(C)(C)c1cc(-c2[c]cccc2)no1 + hydrogen atom ([H]),470.3
C-H,CC(C)(C)c1cc(-c2c[c]ccc2)no1 + hydrogen atom ([H]),471.6
C-H,CC(C)(C)c1cc(-c2cc[c]cc2)no1 + hydrogen atom ([H]),472.4

NC(Oc1ccccc1)C(=O)NCC1CCC1

bond,radicals formed,bond dissociation enthalpy (kJ/mol)
C-N,amino radical ([NH2]) + O=C([CH]Oc1ccccc1)NCC1CCC1,348.0
C-O,N[CH]C(=O)NCC1CCC1 + phenoxy radical ([O]c1ccccc1),249.6
C-O,NC([O])C(=O)NCC1CCC1 + phenyl radical ([c]1ccccc1),420.1
C-C,N[CH]Oc1ccccc1 + O=[C]NCC1CCC1,356.9
C-N,NC([C]=O)Oc1ccccc1 + [NH]CC1CCC1,423.0
C-N,[NH]C(=O)C(N)Oc1ccccc1 + [CH2]C1CCC1,415.1
C-C,[CH2]NC(=O)C(N)Oc1ccccc1 + [CH]1CCC1,359.7
N-H,[NH]C(Oc1ccccc1)C(=O)NCC1CCC1 + hydrogen atom ([H]),428.3
C-H,N[C](Oc1ccccc1)C(=O)NCC1CCC1 + hydrogen atom ([H]),356.8
C-H,NC(Oc1[c]cccc1)C(=O)NCC1CCC1 + hydrogen atom ([H]),472.5
C-H,NC(Oc1c[c]ccc1)C(=O)NCC1CCC1 + hydrogen atom ([H]),471.6
C-H,NC(Oc1cc[c]cc1)C(=O)NCC1CCC1 + hydrogen atom ([H]),475.8
N-H,NC(Oc1ccccc1)C(=O)[N]CC1CCC1 + hydrogen atom ([H]),459.4
C-H,NC(Oc1ccccc1)C(=O)N[CH]C1CCC1 + hydrogen atom ([H]),391.3
C-H,NC(Oc1ccccc1)C(=O)NC[C]1CCC1 + hydrogen atom ([H]),412.4
C-H,NC(Oc1ccccc1)C(=O)NCC1[CH]CC1 + hydrogen atom ([H]),415.3
C-H,NC(Oc1ccccc1)C(=O)NCC1C[CH]C1 + hydrogen atom ([H]),418.1

CN(C=CC(=O)O)CC1CO1

bond,radicals formed,bond dissociation enthalpy (kJ/mol)
C-N,methyl radical ([CH3]) + O=C(O)C=C[N]CC1CO1,309.5
C-N,C[N]CC1CO1 + [CH]=CC(=O)O,433.5
C-C,[CH]=CN(C)CC1CO1 + O=[C]O,468.8
C-O,CN(C=C[C]=O)CC1CO1 + hydroxyl radical ([OH]),451.6
C-N,C[N]C=CC(=O)O + [CH2]C1CO1,300.9
C-C,[CH2]N(C)C=CC(=O)O + [CH]1CO1,365.7
C-H,[CH2]N(C=CC(=O)O)CC1CO1 + hydrogen atom ([H]),387.2
C-H,CN([C]=CC(=O)O)CC1CO1 + hydrogen atom ([H]),446.2
C-H,CN(C=[C]C(=O)O)CC1CO1 + hydrogen atom ([H]),481.5
O-H,CN(C=CC([O])=O)CC1CO1 + hydrogen atom ([H]),455.7
C-H,CN([CH]C1CO1)C=CC(=O)O + hydrogen atom ([H]),384.4
C-H,CN(C=CC(=O)O)C[C]1CO1 + hydrogen atom ([H]),428.5
C-H,CN(C=CC(=O)O)CC1[CH]O1 + hydrogen atom ([H]),435.5

O=C(O)C1CNC(B(O)OC(F)F)O1

bond,radicals formed,bond dissociation enthalpy (kJ/mol)
C-O,O=[C]C1CNC(B(O)OC(F)F)O1 + hydroxyl radical ([OH]),465.8
C-C,O=[C]O + OB(OC(F)F)C1NC[CH]O1,379.5
C-B,O=C(O)C1CN[CH]O1 + O[B]OC(F)F,426.0
B-O,O=C(O)C1CNC([B]OC(F)F)O1 + hydroxyl radical ([OH]),653.8
B-O,O=C(O)C1CNC([B]O)O1 + [O]C(F)F,610.9
C-O,[O]B(O)C1NCC(C(=O)O)O1 + F[CH]F,446.3
C-F,O=C(O)C1CNC(B(O)O[CH]F)O1 + fluorine atom ([F]),522.2
C-H,O=C(O)[C]1CNC(B(O)OC(F)F)O1 + hydrogen atom ([H]),376.3
C-H,O=C(O)C1[CH]NC(B(O)OC(F)F)O1 + hydrogen atom ([H]),400.1
N-H,O=C(O)C1C[N]C(B(O)OC(F)F)O1 + hydrogen atom ([H]),388.3
C-H,O=C(O)C1CN[C](B(O)OC(F)F)O1 + hydrogen atom ([H]),352.1
O-H,[O]B(OC(F)F)C1NCC(C(=O)O)O1 + hydrogen atom ([H]),477.9
C-H,O=C(O)C1CNC(B(O)O[C](F)F)O1 + hydrogen atom ([H]),437.1